Reaction energies, calculated (gas phase, 298.15 K, from a machine-learned potential, ±0.8 kcal/mol)

reaction	heat of reaction (kcal/mol)	Gibbs energy of reaction (kcal/mol)
OCc1ccc(Cc2ccccc2)nc1 + ClCl (chlorine) → OC(Cl)c1ccc(Cc2ccccc2)nc1 + Cl (hydrogen chloride)	-32.6	-31.6
OCc1ccc(Cc2ccccc2)nc1 + O[N+](=O)[O-] (nitric acid) → O=[N+]([O-])c1cccc(Cc2ccc(CO)cn2)c1 + O (water)	-31.1	-29.3
OCc1ccc(Cc2ccccc2)nc1 → O=Cc1ccc(Cc2ccccc2)nc1 + [H][H] (hydrogen)	14.3	6.0
OCc1ccc(Cc2ccccc2)nc1 + C (methane) → CO (methanol) + Cc1ccc(Cc2ccccc2)nc1	4.5	2.0
OCc1ccc(Cc2ccccc2)nc1 + O[N+](=O)[O-] (nitric acid) → O=[N+]([O-])c1ccc(Cc2ccc(CO)cn2)cc1 + O (water)	-31.1	-29.5
OCc1ccc(Cc2ccccc2)nc1 + ClCl (chlorine) → OCc1ccc(C(Cl)c2ccccc2)nc1 + Cl (hydrogen chloride)	-27.7	-27.0
OCc1ccc(Cc2ccccc2)nc1 + ClCl (chlorine) → OCc1ccc(Cc2ccc(Cl)cc2)nc1 + Cl (hydrogen chloride)	-29.5	-28.8
OCc1ccc(Cc2ccccc2)nc1 + ClCl (chlorine) → OCc1cnc(Cc2ccccc2)cc1Cl + Cl (hydrogen chloride)	-29.8	-28.6
CC#CC(CC(F)F)OC(C)=O + C (methane) → CC#CC(C)OC(C)=O + CC(F)F	1.0	-1.3
CC#CC(CC(F)F)OC(C)=O + ClCl (chlorine) → CC#CC(CC(F)(F)Cl)OC(C)=O + Cl (hydrogen chloride)	-28.4	-27.4
CC#CC(CC(F)F)OC(C)=O + [H][H] (hydrogen) → CC=CC(CC(F)F)OC(C)=O	-41.8	-32.0
CC#CC(CC(F)F)OC(C)=O + O (water) → CC#CC(O)CC(F)F + CC(=O)O (acetic acid)	1.9	0.3
CC#CC(CC(F)F)OC(C)=O + C (methane) → CC#CC(CC)OC(C)=O + FCF	8.2	6.3
CC#CC(CC(F)F)OC(C)=O + ClCl (chlorine) → CC#CC(CC(F)F)OC(=O)CCl + Cl (hydrogen chloride)	-23.0	-21.9
COC(=O)c1cncc(C2CC2)c1 + ClCl (chlorine) → COC(=O)c1cncc(C2CC2)c1Cl + Cl (hydrogen chloride)	-23.6	-22.9
COC(=O)c1cncc(C2CC2)c1 + [H][H] (hydrogen) → CCCc1cncc(C(=O)OC)c1	-35.5	-28.0
COC(=O)c1cncc(C2CC2)c1 + ClCl (chlorine) → COC(=O)c1cnc(Cl)c(C2CC2)c1 + Cl (hydrogen chloride)	-30.2	-29.7
COC(=O)c1cncc(C2CC2)c1 + O[N+](=O)[O-] (nitric acid) → COC(=O)c1cncc(C2CC2)c1[N+](=O)[O-] + O (water)	-21.7	-20.3
COC(=O)c1cncc(C2CC2)c1 + ClCl (chlorine) → COC(=O)c1cncc(C2CC2Cl)c1 + Cl (hydrogen chloride)	-27.6	-27.0
COC(=O)c1cncc(C2CC2)c1 + O[N+](=O)[O-] (nitric acid) → COC(=O)c1cnc([N+](=O)[O-])c(C2CC2)c1 + O (water)	-26.2	-25.1
COC(=O)c1cncc(C2CC2)c1 + [H][H] (hydrogen) → COC(=O)c1cncc(C(C)C)c1	-36.6	-28.7
COC(=O)c1cncc(C2CC2)c1 + C (methane) → COC=O (methyl formate) + Cc1cncc(C2CC2)c1	9.5	6.6